**Calculated tautomers (isolated molecules, 298.15 K, ±0.5 kcal/mol)**

tautomer A	tautomer B	ΔH (A to B) (kcal/mol)	ΔG (A to B) (kcal/mol)	B at equilibrium (%)
CC(=O)Oc1cncc(Cl)c1	C=C(O)Oc1cncc(Cl)c1	24.9	25.3	<1
CC(=O)Oc1cncc(F)c1	C=C(O)Oc1cncc(F)c1	24.5	24.9	<1
CC(=O)Oc1cncc(N)c1	C=C(O)Oc1cncc(N)c1	24.7	25.2	<1
CC(=O)Oc1cncc(O)c1	C=C(O)OC1=CN=CC(=O)C1	44.7	44.5	<1
CC(=O)Oc1cncc(O)c1	C=C(O)Oc1cncc(O)c1	24.4	24.8	<1
CC(=O)Oc1cncc(O)c1	CC(=O)OC1=CN=CC(=O)C1	19.1	18.4	<1
CC(=O)Oc1cncc(OC(C)=O)c1	C=C(O)Oc1cncc(OC(C)=O)c1	24.8	24.8	<1
CC(=O)Oc1cncc(OC(C)=O)c1	C=C(O)Oc1cncc(OC(=C)O)c1	49.8	50.1	<1
CC(=O)Oc1cncc(S(C)(=O)=O)c1	C=C(O)Oc1cncc(S(C)(=O)=O)c1	25.5	26.0	<1